# Heats of reaction, computed (isolated molecules, 298.15 K, ±0.03 eV)

reaction,ΔH (eV),ΔG (eV)
NCC1COOC1 + ClCl -> NCC1(Cl)COOC1 + Cl,-1.355,-1.313
NCC1COOC1 + C -> CC1COOC1 + CN,0.220,0.133
O=C(O)C1COOC1 -> C1COOC1 + O=C=O,-0.314,-0.757
O=C(O)C1COOC1 + CN -> CNC(=O)C1COOC1 + O,-0.326,-0.301
O=[N+]([O-])c1ccc(C2COOC2)cc1 + 3 [H][H] -> Nc1ccc(C2COOC2)cc1 + 2 O,-4.748,-4.613
O=[N+]([O-])c1ccc(C2COOC2)cc1 + ClCl -> O=[N+]([O-])c1ccc(C2COOC2)cc1Cl + Cl,-0.959,-0.936
[SiH3]C1COOC1 + ClCl -> [SiH3]C1(Cl)COOC1 + Cl,-1.228,-1.194
[SiH3]C1COOC1 + ClCl -> [SiH3]C1COOC1Cl + Cl,-1.406,-1.375
c1ccc(C2COOC2)cc1 + ClCl -> Clc1ccccc1C1COOC1 + Cl,-1.254,-1.223
c1ccc(C2COOC2)cc1 + O[N+](=O)[O-] -> O=[N+]([O-])c1ccc(C2COOC2)cc1 + O,-1.314,-1.253
c1csc(C2COOC2)c1 + ClCl -> Clc1ccsc1C1COOC1 + Cl,-1.225,-1.200
c1csc(C2COOC2)c1 + ClCl -> ClC1OOCC1c1cccs1 + Cl,-1.385,-1.352
C#CCC1OCOO1 + C -> C#CC + CC1OCOO1,0.006,-0.049
C#CCC1OCOO1 + ClCl -> C#CCC1OOC(Cl)O1 + Cl,-1.393,-1.369
C1CC(C2OCOO2)C1 + [H][H] -> CCC(C)C1OCOO1,-1.514,-1.205
C1CC(C2OCOO2)C1 + [H][H] -> CCCCC1OCOO1,-1.476,-1.181